Distorted molecules, calculated positions (Å) and forces (eV/Å, ±0.009). Atoms in the order of the SMILES, hydrogens last

## OC(O)(Cc1cccs1)Oc1ccccc1

Energy above the relaxed shape: 0.70 eV

{"atoms": ["O", "C", "O", "C", "C", "C", "C", "C", "S", "O", "C", "C", "C", "C", "C", "C", "H", "H", "H", "H", "H", "H", "H", "H", "H", "H", "H", "H"],
 "positions": [[-0.7, 1.38, 2.76], [-1.1, 1.05, 1.48], [-2.31, 1.68, 1.24], [-1.35, -0.45, 1.31], [-0.11, -1.28, 1.45], [0.58, -1.91, 0.46], [1.73, -2.6, 0.93], [1.9, -2.48, 2.28], [0.65, -1.53, 2.98], [-0.06, 1.53, 0.65], [-0.04, 1.23, -0.69], [-1.17, 1.17, -1.49], [-1.03, 0.88, -2.85], [0.22, 0.68, -3.41], [1.47, 0.75, -2.65], [1.23, 1.04, -1.25], [0.24, 1.2, 2.83], [-2.21, 2.58, 1.57], [-1.78, -0.64, 0.33], [-2.09, -0.72, 2.05], [0.28, -1.88, -0.58], [2.4, -3.16, 0.3], [2.67, -2.89, 2.9], [-2.15, 1.35, -1.07], [-1.91, 0.83, -3.47], [0.32, 0.47, -4.46], [2.34, 0.62, -3.02], [2.09, 1.09, -0.6]],
 "forces": [[-0.03, 0.0, -0.02], [0.0, -0.01, 0.01], [0.02, -0.01, 0.0], [0.01, -0.02, -0.04], [-0.02, 0.01, 0.03], [0.0, 0.0, -0.01], [0.0, 0.01, 0.02], [-0.01, 0.01, -0.01], [0.01, -0.01, -0.02], [0.05, 0.03, -0.03], [0.05, -0.09, -0.41], [0.03, 0.02, 0.04], [0.46, 0.0, 0.2], [2.47, -0.12, 0.22], [-10.37, 1.6, 4.49], [1.55, -0.5, -1.97], [0.03, 0.0, 0.0], [0.0, 0.0, 0.0], [0.01, 0.01, 0.02], [-0.01, 0.0, 0.01], [0.0, 0.0, 0.0], [0.01, -0.01, -0.01], [0.0, 0.0, 0.0], [-0.03, 0.0, 0.0], [0.04, -0.01, -0.05], [-0.22, -0.01, -0.15], [6.01, -0.93, -2.58], [-0.06, 0.05, 0.24]]}

## CS(=O)(=O)Oc1ccc(C=O)cc1

Energy above the relaxed shape: 6.11 eV

{"atoms": ["C", "S", "O", "O", "O", "C", "C", "C", "C", "C", "O", "C", "C", "H", "H", "H", "H", "H", "H", "H", "H"],
 "positions": [[1.53, -1.08, 2.49], [0.26, -1.82, 1.71], [-0.92, -1.85, 2.13], [0.88, -3.54, 1.94], [0.61, -1.93, 0.2], [0.11, -0.75, -0.35], [-1.26, -0.58, -0.51], [-1.7, 0.59, -1.1], [-0.8, 1.56, -1.54], [-1.3, 2.8, -2.17], [-0.59, 3.69, -2.57], [0.57, 1.35, -1.38], [1.03, 0.19, -0.78], [1.25, -0.08, 2.2], [2.53, -1.33, 2.16], [1.43, -1.21, 3.57], [-1.94, -1.34, -0.16], [-2.77, 0.76, -1.24], [-2.4, 2.86, -2.26], [1.26, 2.11, -1.73], [2.09, 0.0, -0.65]],
 "forces": [[0.59, 3.38, 0.54], [21.58, -16.55, -4.12], [-19.53, 2.85, 6.08], [-1.94, 6.37, -0.35], [-0.92, 1.98, -0.5], [0.04, 0.97, -1.67], [-0.04, 0.04, -0.05], [-0.02, 0.08, 0.02], [0.02, -0.07, 0.02], [-0.05, 0.1, -0.06], [-0.01, -0.07, 0.04], [0.05, 0.02, 0.05], [-0.03, 0.19, -0.08], [1.08, 1.3, 0.71], [-0.46, -0.36, -0.38], [-0.32, -0.15, -0.13], [-0.05, -0.03, -0.07], [-0.01, -0.01, 0.0], [0.01, 0.0, 0.0], [-0.01, 0.0, 0.0], [0.01, -0.02, -0.02]]}